**Bond lengths and angles of FC(F)c1nscc1Br (calculated, gas phase, atoms numbered as in the SMILES, hydrogens last)**

{"bond": "F1-C2", "length_angstrom": 1.356}
{"bond": "C2-F3", "length_angstrom": 1.356}
{"bond": "C2-C4", "length_angstrom": 1.498}
{"bond": "C4:N5", "length_angstrom": 1.317}
{"bond": "N5:S6", "length_angstrom": 1.640}
{"bond": "S6:C7", "length_angstrom": 1.697}
{"bond": "C7:C8", "length_angstrom": 1.367}
{"bond": "C8-Br9", "length_angstrom": 1.868}
{"bond": "C8:C4", "length_angstrom": 1.421}
{"bond": "C2-H10", "length_angstrom": 1.087}
{"bond": "C7-H11", "length_angstrom": 1.077}

{"angle": "F1-C2-F3", "value_degrees": 107.1}
{"angle": "F1-C2-C4", "value_degrees": 110.4}
{"angle": "F3-C2-C4", "value_degrees": 110.4}
{"angle": "C2-C4-N5", "value_degrees": 117.4}
{"angle": "C2-C4-C8", "value_degrees": 126.9}
{"angle": "N5-C4-C8", "value_degrees": 115.6}
{"angle": "C4-N5-S6", "value_degrees": 109.6}
{"angle": "N5-S6-C7", "value_degrees": 95.6}
{"angle": "S6-C7-C8", "value_degrees": 108.6}
{"angle": "C7-C8-Br9", "value_degrees": 124.1}
{"angle": "C7-C8-C4", "value_degrees": 110.6}
{"angle": "Br9-C8-C4", "value_degrees": 125.3}